**Isomers, calculated (isolated molecules, 298.15 K)**

C8H6F4N2O2 (±0.03 eV):

| isomer | enthalpy above the lowest of these (eV) |
| --- | --- |
| O=C(NOC(F)(F)F)Nc1ccc(F)cc1 | 0.270 |
| NNc1c(F)ccc(C(F)(F)F)c1C(=O)O | 0.000 |

C18H17N3O (±0.014 eV):

| isomer | enthalpy above the lowest of these (eV) |
| --- | --- |
| COc1c(C#CN2CCC2)cccc1/C=N\c1cccnc1 | 0.193 |
| COc1c(C#CN2CCC2)cccc1/C=N/c1cccnc1 | 0.000 |

C12H13NO4 (±0.012 eV):

| isomer | enthalpy above the lowest of these (eV) |
| --- | --- |
| CC/C=C\C(=O)OCc1ccc([N+](=O)[O-])cc1 | 0.092 |
| CC/C=C/C(=O)OCc1ccc([N+](=O)[O-])cc1 | 0.000 |

C13H14ClF3 (±0.012 eV):

| isomer | enthalpy above the lowest of these (eV) |
| --- | --- |
| FC(F)(F)c1ccc([C@H]2CC[C@H](CCl)C2)cc1 | 0.003 |
| FC(F)(F)c1ccc([C@H]2CC[C@@H](CCl)C2)cc1 | 0.000 |

C19H27NOS (±0.014 eV):

| isomer | enthalpy above the lowest of these (eV) |
| --- | --- |
| OCc1c(N[C@H]2CCC[C@H]3CCC[C@@H]32)ccc2c1CCSC2 | 0.015 |
| OCc1c(N[C@H]2CCC[C@@H]3CCC[C@@H]32)ccc2c1CCSC2 | 0.013 |
| OCc1c(N[C@H]2CCC[C@@H]3CCC[C@H]32)ccc2c1CCSC2 | 0.008 |
| OCc1c(N[C@H]2CCC[C@H]3CCC[C@H]32)ccc2c1CCSC2 | 0.000 |

C7H12O2SSi (±0.009 eV):

| isomer | enthalpy above the lowest of these (eV) |
| --- | --- |
| CS(=O)(=O)[C@@H]1C=C[C@@H]([SiH3])C=C1 | 0.017 |
| CS(=O)(=O)[C@@H]1C=C[C@H]([SiH3])C=C1 | 0.000 |

C11H19BO6S (±0.013 eV):

| isomer | enthalpy above the lowest of these (eV) |
| --- | --- |
| O=C(OCO)[C@H]1CCCO[C@H]2C[C@@H](S)C[C@]21B(O)O | 0.269 |
| O=C(OCO)[C@H]1CCCO[C@H]2C[C@H](S)C[C@]21B(O)O | 0.250 |
| O=C(OCO)[C@H]1CCCO[C@H]2C[C@@H](S)C[C@@]21B(O)O | 0.045 |
| O=C(OCO)[C@H]1CCCO[C@H]2C[C@H](S)C[C@@]21B(O)O | 0.000 |

C11H8F3N5O (±0.013 eV):

| isomer | enthalpy above the lowest of these (eV) |
| --- | --- |
| N#C[C@H](O[C@H](c1cnccn1)c1cc[nH]n1)C(F)(F)F | 0.013 |
| N#C[C@H](O[C@@H](c1cnccn1)c1cc[nH]n1)C(F)(F)F | 0.000 |